## Computed isomers (isolated molecules, 298.15 K)

### C8H8BrNO2S2 (±0.03 eV)

isomer                            enthalpy above the lowest of these (eV)
O=[N+]([O-])c1ccc(CSSCBr)cc1      1.569
O=S(=O)(Nc1cccc(Br)c1)[C@@H]1CS1  0.000

### C7H10O2S (±0.009 eV)

isomer                        enthalpy above the lowest of these (eV)
C[S@@](=O)[C@@H]1CC=CC(=O)C1  0.008
C[S@@](=O)[C@H]1CC=CC(=O)C1   0.000

### C7H6ClF3O2 (±0.02 eV)

isomer                       enthalpy above the lowest of these (eV)
C=C/C=C(\OC(F)(F)F)C(=O)CCl  0.613
FC(F)(F)OC[C@@H](Cl)c1ccco1  0.000